Reaction enthalpies from bond strengths (computed, isolated molecules, 298.15 K, bond dissociation enthalpies in kcal/mol, ±0.6 kcal/mol)

COc1c(C)cccc1OC(C)=O + hydrogen bromide (Br) → bromomethane (CBr) + CC(=O)Oc1cccc(C)c1O
Broken: C-O in COc1c(C)cccc1OC(C)=O 59.2, Br-H in hydrogen bromide (Br) 87.2
Formed: C-Br in bromomethane (CBr) 70.2, O-H in CC(=O)Oc1cccc(C)c1O 86.1
ΔH = 146.4 - 156.3 = -9.9 kcal/mol

C#CC1COC(C(C)(C)C)C1 + chlorine (ClCl) → C#CC1COC(C(C)(C)C)C1Cl + hydrogen chloride (Cl)
Broken: C-H in C#CC1COC(C(C)(C)C)C1 98.7, Cl-Cl in chlorine (ClCl) 57.8
Formed: C-Cl in C#CC1COC(C(C)(C)C)C1Cl 82.7, H-Cl in hydrogen chloride (Cl) 103.0
ΔH = 156.5 - 185.7 = -29.2 kcal/mol